Tautomers, computed (gas phase, 298.15 K, ±2 kJ/mol)

tautomer A: tautomer B, ΔH (A to B) (kJ/mol), ΔG (A to B) (kJ/mol), B at equilibrium (%)
N#CCNC(O)=NC=C(N)O: N#CCNC(=O)NCC(N)=O, -149, -151, >99
N#CCNC(O)=NCC(N)=O: N#CCNC(=O)NCC(N)=O, -49, -52, >99
N#CCNC(=O)NC=C(N)O: N#CCNC(=O)NCC(N)=O, -91, -90, >99
N#CCN=C(O)NC=C(N)O: N#CCNC(=O)NCC(N)=O, -145, -149, >99
N#CCN=C(O)NCC1CC1: N#CCNC(=O)NCC1CC1, -62, -63, >99
N#CCNC(O)=NCC1CC1: N#CCNC(=O)NCC1CC1, -72, -72, >99
N#CCN=C(O)NCCN: N#CCNC(=O)NCCN, -64, -63, >99
N#CCNC(O)=NCCN: N#CCNC(=O)NCCN, -57, -59, >99
N#CCN=C(O)NCCc1ccccc1: N#CCNC(=O)NCCc1ccccc1, -67, -67, >99
N#CCNC(O)=NCCc1ccccc1: N#CCNC(=O)NCCc1ccccc1, -66, -69, >99